# Conformers, computed (gas phase, atoms numbered as in the SMILES, hydrogens last, from a machine-learned potential, ±0.004 eV)

## c1cnnc(Cc2ccc3ncncc3n2)c1

conformer: shape | energy above the lowest (eV)
1: N4-C5-C6-C7 -94°; C5-C6-C7-C8 71° | 0.000
2: N4-C5-C6-C7 -93°; C5-C6-C7-C8 74° | 0.000
3: N4-C5-C6-C7 -101°; C5-C6-C7-C8 74° | 0.001
4: N4-C5-C6-C7 97°; C5-C6-C7-C8 -83° | 0.003

## c1cnnc(Cc2ccnnn2)c1

1: N4-C5-C6-C7 86°; C5-C6-C7-C8 -72° | 0.000
2: N4-C5-C6-C7 -80°; C5-C6-C7-C8 67° | 0.001
3: N4-C5-C6-C7 -101°; C5-C6-C7-C8 90° | 0.001